**Conformers, computed (isolated molecules, atoms numbered as in the SMILES, hydrogens last, from a machine-learned potential, ±0.1 kcal/mol)**

**O=C(/C=C/CO)CF**

| conformer | shape | energy above the lowest (kcal/mol) |
| --- | --- | --- |
| 1 | O1-C2-C3-C4 2°; C3-C4-C5-O6 3°; C4-C5-O6-H13 66°; O1-C2-C7-F8 176° | 0.00 |
| 2 | O1-C2-C3-C4 1°; C3-C4-C5-O6 1°; C4-C5-O6-H13 -179°; O1-C2-C7-F8 179° | 0.18 |
| 3 | O1-C2-C3-C4 -1°; C3-C4-C5-O6 126°; C4-C5-O6-H13 -61°; O1-C2-C7-F8 -180° | 0.78 |
| 4 | O1-C2-C3-C4 -168°; C3-C4-C5-O6 -2°; C4-C5-O6-H13 -69°; O1-C2-C7-F8 -151° | 1.38 |
| 5 | O1-C2-C3-C4 168°; C3-C4-C5-O6 0°; C4-C5-O6-H13 -179°; O1-C2-C7-F8 148° | 1.56 |

**O=C(/C=C\CO)CF**

| conformer | shape | energy above the lowest (kcal/mol) |
| --- | --- | --- |
| 1 | O1-C2-C3-C4 16°; C3-C4-C5-O6 -70°; C4-C5-O6-H13 72°; O1-C2-C7-F8 -178°; hydrogen bond O6-H···O1 1.97 Å | 0.00 |
| 2 | O1-C2-C3-C4 1°; C3-C4-C5-O6 179°; C4-C5-O6-H13 -179°; O1-C2-C7-F8 -180° | 0.58 |
| 3 | O1-C2-C3-C4 14°; C3-C4-C5-O6 -67°; C4-C5-O6-H13 73°; O1-C2-C7-F8 0°; hydrogen bond O6-H···O1 1.97 Å | 1.43 |
| 4 | O1-C2-C3-C4 0°; C3-C4-C5-O6 180°; C4-C5-O6-H13 180°; O1-C2-C7-F8 -1° | 2.11 |

**O=C(/C=C/CO)Cc1ccccc1**

| conformer | shape | energy above the lowest (kcal/mol) |
| --- | --- | --- |
| 1 | O1-C2-C3-C4 -7°; C3-C4-C5-O6 -4°; C4-C5-O6-H18 -65°; O1-C2-C7-C8 -115°; C2-C7-C8-C9 -116° | 0.00 |
| 2 | O1-C2-C3-C4 2°; C3-C4-C5-O6 -1°; C4-C5-O6-H18 178°; O1-C2-C7-C8 112°; C2-C7-C8-C9 114° | 0.39 |
| 3 | O1-C2-C3-C4 -176°; C3-C4-C5-O6 -2°; C4-C5-O6-H18 -65°; O1-C2-C7-C8 101°; C2-C7-C8-C9 -49° | 0.41 |
| 4 | O1-C2-C3-C4 178°; C3-C4-C5-O6 -125°; C4-C5-O6-H18 57°; O1-C2-C7-C8 102°; C2-C7-C8-C9 -55° | 0.44 |
| 5 | O1-C2-C3-C4 176°; C3-C4-C5-O6 -2°; C4-C5-O6-H18 179°; O1-C2-C7-C8 -104°; C2-C7-C8-C9 -132° | 0.88 |

**O=C(/C=C/CO)OC(F)(F)F**

| conformer | shape | energy above the lowest (kcal/mol) |
| --- | --- | --- |
| 1 | O1-C2-C3-C4 0°; C3-C4-C5-O6 0°; C4-C5-O6-H16 -179°; O1-C2-O7-C8 -1°; C2-O7-C8-F9 -180° | 0.00 |
| 2 | O1-C2-C3-C4 4°; C3-C4-C5-O6 4°; C4-C5-O6-H16 72°; O1-C2-O7-C8 0°; C2-O7-C8-F9 -180° | 0.17 |
| 3 | O1-C2-C3-C4 -180°; C3-C4-C5-O6 0°; C4-C5-O6-H16 -180°; O1-C2-O7-C8 0°; C2-O7-C8-F9 61° | 0.41 |
| 4 | O1-C2-C3-C4 180°; C3-C4-C5-O6 4°; C4-C5-O6-H16 72°; O1-C2-O7-C8 0°; C2-O7-C8-F9 -61° | 0.51 |
| 5 | O1-C2-C3-C4 1°; C3-C4-C5-O6 -125°; C4-C5-O6-H16 62°; O1-C2-O7-C8 0°; C2-O7-C8-F9 -180° | 1.14 |

**O=C(/C=C\CO)c1ccc(Cl)cc1**

| conformer | shape | energy above the lowest (kcal/mol) |
| --- | --- | --- |
| 1 | O1-C2-C3-C4 25°; C3-C4-C5-O6 -76°; C4-C5-O6-H18 70°; O1-C2-C7-C8 -165°; hydrogen bond O6-H···O1 2.00 Å | 0.00 |
| 2 | O1-C2-C3-C4 -23°; C3-C4-C5-O6 -27°; C4-C5-O6-H18 60°; O1-C2-C7-C8 163°; hydrogen bond O6-H···O1 1.83 Å | 0.82 |
| 3 | O1-C2-C3-C4 -13°; C3-C4-C5-O6 -38°; C4-C5-O6-H18 65°; O1-C2-C7-C8 -17°; hydrogen bond O6-H···O1 1.83 Å | 0.86 |
| 4 | O1-C2-C3-C4 -10°; C3-C4-C5-O6 -171°; C4-C5-O6-H18 -178°; O1-C2-C7-C8 167° | 1.26 |

**O=C(/C=C/CO)c1ccc(F)cc1**

| conformer | shape | energy above the lowest (kcal/mol) |
| --- | --- | --- |
| 1 | O1-C2-C3-C4 -13°; C3-C4-C5-O6 -5°; C4-C5-O6-H18 -68°; O1-C2-C7-C8 -13° | 0.00 |
| 2 | O1-C2-C3-C4 -10°; C3-C4-C5-O6 1°; C4-C5-O6-H18 -178°; O1-C2-C7-C8 166° | 0.00 |
| 3 | O1-C2-C3-C4 -11°; C3-C4-C5-O6 -127°; C4-C5-O6-H18 57°; O1-C2-C7-C8 165° | 1.01 |
| 4 | O1-C2-C3-C4 -148°; C3-C4-C5-O6 0°; C4-C5-O6-H18 -66°; O1-C2-C7-C8 27° | 1.25 |
| 5 | O1-C2-C3-C4 -151°; C3-C4-C5-O6 5°; C4-C5-O6-H18 65°; O1-C2-C7-C8 29° | 1.50 |